Acidities (computed, isolated molecules, 298.15 K, from a machine-learned potential, ±2 kJ/mol)

**N#CC1CC(F)N1CN**

ion formed: atom | deprotonation enthalpy (kJ/mol)
- N#C[C-]1CC(F)N1CN: C | 1529.6
- N#CC1CC(F)N1C[NH-]: N | 1556.3

**CC(C)CN(C)C(=O)CBr**

- CC(C)CN(C)C(=O)[CH-]Br: C | 1528.9

**COCCCCC(=O)OC**

- COCCC[CH-]C(=O)OC: C | 1545.4

**CC(=O)C1CCCC(C(N)=O)N1**

- CC(=O)C1CCCC(C([NH-])=O)N1: N | 1486.0
- CC(=O)[C-]1CCCC(C(N)=O)N1: C | 1492.3
- [CH2-]C(=O)C1CCCC(C(N)=O)N1: C | 1495.0
- CC(=O)C1CCCC(C(N)=O)[N-]1: N | 1527.7
- CC(=O)C1CCC[C-](C(N)=O)N1: C | 1540.6

**C=Cc1ccc(S(C)(=O)=O)o1**

- C=Cc1ccc(S([CH2-])(=O)=O)o1: C | 1504.5

**CS(=O)(=O)n1cccc1**

- [CH2-]S(=O)(=O)n1cccc1: C | 1485.2